Computed conformers (gas phase, atoms numbered as in the SMILES, hydrogens last, from a machine-learned potential, ±0.004 eV)

CC(C)(C)/C=C\c1csnc1O

conformer	shape	relative energy (eV)
1	C1-C2-C5-C6 -134°; C5-C6-C7-C8 115°; N10-C11-O12-H25 2°	0.000
2	C1-C2-C5-C6 98°; C5-C6-C7-C8 -62°; N10-C11-O12-H25 -1°	0.013
3	C1-C2-C5-C6 -118°; C5-C6-C7-C8 -112°; N10-C11-O12-H25 -178°	0.074

CC(C)(C)C/C(=N\O[Si](C)(C)C)c1nc(NN)nnc1Cl

conformer	shape	relative energy (eV)
1	C1-C2-C5-C6 -62°; C2-C5-C6-N7 97°; C6-N7-O8-Si9 -175°; N7-O8-Si9-C10 -62°; C5-C6-C13-N14 -44°	0.000
2	C1-C2-C5-C6 62°; C2-C5-C6-N7 -97°; C6-N7-O8-Si9 175°; N7-O8-Si9-C10 -178°; C5-C6-C13-N14 44°	0.030
3	C1-C2-C5-C6 61°; C2-C5-C6-N7 -97°; C6-N7-O8-Si9 175°; N7-O8-Si9-C10 -59°; C5-C6-C13-N14 45°	0.036
4	C1-C2-C5-C6 -61°; C2-C5-C6-N7 -94°; C6-N7-O8-Si9 178°; N7-O8-Si9-C10 62°; C5-C6-C13-N14 -115°	0.090

CC(C)(C)CC(=O)[C@H]1C[C@]2(N[C@H](O)c3cn[nH]n3)SCC[C@H]2N1

conformer	shape	relative energy (eV)
1	C1-C2-C5-C6 66°; C2-C5-C6-O7 -75°; C5-C6-C8-C9 73°; C9-C10-N11-C12 -47°; C10-N11-C12-O13 -50°; hydrogen bond N23-H···O7 2.19 Å	0.000
2	C1-C2-C5-C6 60°; C2-C5-C6-O7 -60°; C5-C6-C8-C9 -171°; C9-C10-N11-C12 -71°; C10-N11-C12-O13 -76°	0.030
3	C1-C2-C5-C6 176°; C2-C5-C6-O7 8°; C5-C6-C8-C9 -147°; C9-C10-N11-C12 -72°; C10-N11-C12-O13 -103°	0.050
4	C1-C2-C5-C6 -174°; C2-C5-C6-O7 -74°; C5-C6-C8-C9 73°; C9-C10-N11-C12 -49°; C10-N11-C12-O13 -58°; hydrogen bond N23-H···O7 2.15 Å	0.109
5	C1-C2-C5-C6 -55°; C2-C5-C6-O7 -25°; C5-C6-C8-C9 70°; C9-C10-N11-C12 -48°; C10-N11-C12-O13 -56°; hydrogen bond N23-H···O7 2.15 Å	0.173

CC(C)(C)CC(=O)[C@H]1C[C@]2(N[C@@H](O)c3cn[nH]n3)SCC[C@@H]2N1

conformer	shape	relative energy (eV)
1	C1-C2-C5-C6 67°; C2-C5-C6-O7 -80°; C5-C6-C8-C9 82°; C9-C10-N11-C12 63°; C10-N11-C12-O13 71°; hydrogen bond O13-H···N18 2.21 Å	0.000
2	C1-C2-C5-C6 173°; C2-C5-C6-O7 77°; C5-C6-C8-C9 169°; C9-C10-N11-C12 -66°; C10-N11-C12-O13 86°; hydrogen bond N11-H···N18 2.22 Å	0.019
3	C1-C2-C5-C6 -175°; C2-C5-C6-O7 -15°; C5-C6-C8-C9 -86°; C9-C10-N11-C12 -179°; C10-N11-C12-O13 79°	0.021
4	C1-C2-C5-C6 65°; C2-C5-C6-O7 -10°; C5-C6-C8-C9 47°; C9-C10-N11-C12 -67°; C10-N11-C12-O13 84°; hydrogen bond N11-H···N18 2.24 Å	0.057
5	C1-C2-C5-C6 176°; C2-C5-C6-O7 12°; C5-C6-C8-C9 89°; C9-C10-N11-C12 77°; C10-N11-C12-O13 79°; hydrogen bond O13-H···N18 2.16 Å	0.073